A distorted molecule: calculated positions (Å) and forces (eV/Å, ±0.009); atoms in the order of the SMILES, hydrogens last

FCCO/C=C/c1cccs1:

Energy above the relaxed shape: 0.329 eV

atom x y z Fx Fy Fz
F1 1.815 2.872 3.116 -0.348 -0.458 -0.034
C2 1.213 1.641 3.413 0.272 1.073 2.497
C3 0.541 1.075 2.248 0.084 -1.613 -0.692
O4 1.586 0.609 1.365 -1.603 -0.122 -0.048
C5 1.115 0.028 0.217 2.269 0.212 0.235
C6 -0.135 -0.133 -0.198 -0.031 0.671 0.994
C7 -0.466 -0.702 -1.450 -1.753 -1.291 -1.854
C8 -1.775 -0.842 -1.972 1.666 -0.068 0.175
C9 -1.780 -1.542 -3.221 0.217 0.738 0.261
C10 -0.514 -1.871 -3.645 -1.118 -0.961 -1.084
S11 0.688 -1.488 -2.533 -0.097 0.829 1.019
H12 2.014 1.015 3.857 -0.556 0.097 -0.583
H13 0.453 1.823 4.227 0.705 -0.044 -0.799
H14 -0.091 1.805 1.750 0.031 0.147 -0.080
H15 -0.112 0.213 2.583 0.701 0.742 -0.392
H16 2.002 -0.280 -0.360 -0.721 0.044 0.085
H17 -0.940 0.227 0.428 -0.153 -0.099 -0.183
H18 -2.654 -0.434 -1.470 0.324 -0.197 -0.173
H19 -2.679 -1.685 -3.802 0.116 -0.168 -0.036
H20 -0.284 -2.425 -4.570 -0.003 0.468 0.691

Bond to hydrogen, length, relaxed length, force on H away from its neighbour:
C2–H12 1.109 1.088 -0.690
C2–H13 1.128 1.089 -1.058
C3–H14 1.086 1.093 0.117
C3–H15 1.132 1.094 -1.085
C5–H16 1.102 1.081 -0.637
C6–H17 1.081 1.081 -0.025
C8–H18 1.091 1.080 -0.414
C9–H19 1.080 1.080 -0.055
C10–H20 1.102 1.076 -0.816